# Conformers (calculated, gas phase, atoms numbered as in the SMILES, hydrogens last, machine-learned potential, ±0.004 eV)

## COC/C=[N+](/C)[O-]

conformer: shape | relative energy (eV)
1: C1-O2-C3-C4 180°; O2-C3-C4-N5 179° | 0.000
2: C1-O2-C3-C4 -71°; O2-C3-C4-N5 102° | 0.038
3: C1-O2-C3-C4 -76°; O2-C3-C4-N5 164° | 0.047

## Nc1ccc(C2CC2)[nH]1

1: H10-N1-C2-C3 -77°; C4-C5-C6-C7 -35° | 0.000
2: H10-N1-C2-C3 -51°; C4-C5-C6-C7 -31° | 0.000
3: H10-N1-C2-C3 63°; C4-C5-C6-C7 149° | 0.037

## O=C(O)CN(CC(=O)O)C(=O)O

1: O1-C2-O3-H13 0°; O1-C2-C4-N5 2°; C2-C4-N5-C6 -76°; C4-N5-C6-C7 -71°; N5-C6-C7-O8 2° | 0.000
2: O1-C2-O3-H13 0°; O1-C2-C4-N5 18°; C2-C4-N5-C6 -105°; C4-N5-C6-C7 106°; N5-C6-C7-O8 163°; hydrogen bond O9-H···O1 1.82 Å | 0.022
3: O1-C2-O3-H13 0°; O1-C2-C4-N5 -1°; C2-C4-N5-C6 78°; C4-N5-C6-C7 110°; N5-C6-C7-O8 -117°; hydrogen bond O9-H···O11 1.80 Å | 0.042
4: O1-C2-O3-H13 -176°; O1-C2-C4-N5 -176°; C2-C4-N5-C6 -94°; C4-N5-C6-C7 109°; N5-C6-C7-O8 -12°; hydrogen bond O3-H···O8 1.87 Å | 0.075
5: O1-C2-O3-H13 -3°; O1-C2-C4-N5 173°; C2-C4-N5-C6 -85°; C4-N5-C6-C7 89°; N5-C6-C7-O8 -115°; hydrogen bond O9-H···O11 1.82 Å | 0.090

## NS(=O)(=O)c1cc(CSc2ncco2)oc1NO

1: H19-N1-S2-O3 106°; N1-S2-C5-C6 57°; C6-C7-C8-S9 -102°; C7-C8-S9-C10 76°; C8-S9-C10-N11 11°; hydrogen bond O18-H···O3 1.96 Å | 0.000
2: H19-N1-S2-O3 -49°; N1-S2-C5-C6 -108°; C6-C7-C8-S9 -106°; C7-C8-S9-C10 -176°; C8-S9-C10-N11 -1°; hydrogen bond O18-H···O4 2.03 Å | 0.055
3: H19-N1-S2-O3 151°; N1-S2-C5-C6 -65°; C6-C7-C8-S9 21°; C7-C8-S9-C10 74°; C8-S9-C10-N11 8°; hydrogen bond O18-H···O4 1.98 Å | 0.066
4: H19-N1-S2-O3 105°; N1-S2-C5-C6 57°; C6-C7-C8-S9 -103°; C7-C8-S9-C10 -176°; C8-S9-C10-N11 -1°; hydrogen bond O18-H···O3 1.95 Å | 0.067
5: H19-N1-S2-O3 149°; N1-S2-C5-C6 -64°; C6-C7-C8-S9 -11°; C7-C8-S9-C10 -76°; C8-S9-C10-N11 -9°; hydrogen bond O18-H···O4 1.96 Å | 0.076

## C[Si](C)(C)Nc1ccc2ccccc2c1C(=O)O

1: C1-Si2-N5-C6 -59°; Si2-N5-C6-C7 -4°; C14-C15-C16-O17 -161°; C15-C16-O18-H35 178°; hydrogen bond N5-H···O17 1.80 Å | 0.000
2: C1-Si2-N5-C6 -55°; Si2-N5-C6-C7 -9°; C14-C15-C16-O17 32°; C15-C16-O18-H35 -179° | 0.093
3: C1-Si2-N5-C6 56°; Si2-N5-C6-C7 8°; C14-C15-C16-O17 149°; C15-C16-O18-H35 -2°; hydrogen bond N5-H···O17 1.89 Å | 0.126

## CS[C@H](O[C@H]1NCCC[C@H]1N(C)C)c1ncc(C#N)[nH]1

1: C1-S2-C3-O4 -156°; S2-C3-O4-C5 -39°; C3-O4-C5-N6 99°; C9-C10-N11-C12 -40°; S2-C3-C14-N15 -61°; hydrogen bond N20-H···N11 1.77 Å | 0.000
2: C1-S2-C3-O4 94°; S2-C3-O4-C5 -37°; C3-O4-C5-N6 141°; C9-C10-N11-C12 -60°; S2-C3-C14-N15 -48°; O4 on C5 equatorial; N11 on C10 axial; hydrogen bond N20-H···N11 1.75 Å | 0.046
3: C1-S2-C3-O4 60°; S2-C3-O4-C5 98°; C3-O4-C5-N6 -23°; C9-C10-N11-C12 -74°; S2-C3-C14-N15 -6°; O4 on C5 equatorial; N11 on C10 axial; hydrogen bond N20-H···N11 1.85 Å | 0.067
4: C1-S2-C3-O4 65°; S2-C3-O4-C5 114°; C3-O4-C5-N6 -47°; C9-C10-N11-C12 43°; S2-C3-C14-N15 -67°; O4 on C5 equatorial; N11 on C10 axial | 0.176
5: C1-S2-C3-O4 67°; S2-C3-O4-C5 71°; C3-O4-C5-N6 64°; C9-C10-N11-C12 68°; S2-C3-C14-N15 -60°; O4 on C5 equatorial; N11 on C10 axial | 0.190